Bond strengths, computed (gas phase, 298.15 K, machine-learned potential, ±0.6 kcal/mol)

O=[N+]([O-])c1cccc(COc2ccccc2)c1:

bond: radicals formed, bond dissociation enthalpy (kcal/mol)
C-O: [CH2]c1cccc([N+](=O)[O-])c1 + [O]c1ccccc1, 54.4
C-N: O=[N+][O-] + [c]1cccc(COc2ccccc2)c1, 73.5
C-H: O=[N+]([O-])c1cccc([CH]Oc2ccccc2)c1 + [H], 84.2
C-C: O=[N+]([O-])c1c[c]ccc1 + [CH2]Oc1ccccc1, 101.1
C-O: [O]Cc1cccc([N+](=O)[O-])c1 + [c]1ccccc1, 101.7
C-H: O=[N+]([O-])c1cccc(COc2[c]cccc2)c1 + [H], 112.4
C-H: O=[N+]([O-])c1cccc(COc2c[c]ccc2)c1 + [H], 112.6
C-H: O=[N+]([O-])c1c[c]cc(COc2ccccc2)c1 + [H], 113.4
C-H: O=[N+]([O-])c1cc[c]c(COc2ccccc2)c1 + [H], 113.5
C-H: O=[N+]([O-])c1cccc(COc2cc[c]cc2)c1 + [H], 113.8
C-H: O=[N+]([O-])c1[c]c(COc2ccccc2)ccc1 + [H], 115.4
C-H: O=[N+]([O-])c1[c]ccc(COc2ccccc2)c1 + [H], 115.8

OB(O)Cc1cccc(CF)c1:

C-H: OB(O)[CH]c1cccc(CF)c1 + [H], 86.9
C-H: OB(O)Cc1cccc([CH]F)c1 + [H], 87.2
C-B: O[B]O + [CH2]c1cccc(CF)c1, 93.1
C-F: [CH2]c1cccc(CB(O)O)c1 + [F], 99.0
C-C: [CH2]B(O)O + FCc1c[c]ccc1, 100.3
C-C: OB(O)Cc1c[c]ccc1 + [CH2]F, 103.3
C-H: OB(O)Cc1[c]c(CF)ccc1 + [H], 112.6
C-H: OB(O)Cc1[c]ccc(CF)c1 + [H], 112.6
C-H: OB(O)Cc1c[c]cc(CF)c1 + [H], 112.6
C-H: OB(O)Cc1cc[c]c(CF)c1 + [H], 113.5
O-H: [O]B(O)Cc1cccc(CF)c1 + [H], 114.9
B-O: [OH] + O[B]Cc1cccc(CF)c1, 150.1

OCCCc1cccc(Cc2ccccc2)c1:

C-C: [CH2]CO + [CH2]c1cccc(Cc2ccccc2)c1, 78.2
C-H: OCCCc1cccc([CH]c2ccccc2)c1 + [H], 84.1
C-C: [CH2]O + [CH2]Cc1cccc(Cc2ccccc2)c1, 87.7
C-H: OCC[CH]c1cccc(Cc2ccccc2)c1 + [H], 88.9
C-C: OCCCc1c[c]ccc1 + [CH2]c1ccccc1, 90.6
C-C: [CH2]c1cccc(CCCO)c1 + [c]1ccccc1, 91.1
C-O: [OH] + [CH2]CCc1cccc(Cc2ccccc2)c1, 94.6
C-H: O[CH]CCc1cccc(Cc2ccccc2)c1 + [H], 94.8
C-H: OC[CH]Cc1cccc(Cc2ccccc2)c1 + [H], 99.2
C-C: [CH2]CCO + [c]1cccc(Cc2ccccc2)c1, 103.6
O-H: [O]CCCc1cccc(Cc2ccccc2)c1 + [H], 104.7
C-H: OCCCc1[c]ccc(Cc2ccccc2)c1 + [H], 110.9
C-H: OCCCc1c[c]cc(Cc2ccccc2)c1 + [H], 112.2
C-H: OCCCc1cccc(Cc2c[c]ccc2)c1 + [H], 112.5
C-H: OCCCc1[c]c(Cc2ccccc2)ccc1 + [H], 112.5
C-H: OCCCc1cccc(Cc2[c]cccc2)c1 + [H], 112.6
C-H: OCCCc1cc[c]c(Cc2ccccc2)c1 + [H], 112.8
C-H: OCCCc1cccc(Cc2cc[c]cc2)c1 + [H], 112.8

OCCc1cccc(-c2ccccc2)c1:

C-C: [CH2]O + [CH2]c1cccc(-c2ccccc2)c1, 75.8
C-H: OC[CH]c1cccc(-c2ccccc2)c1 + [H], 90.1
C-H: O[CH]Cc1cccc(-c2ccccc2)c1 + [H], 95.3
C-O: [OH] + [CH2]Cc1cccc(-c2ccccc2)c1, 95.7
C-C: [CH2]CO + [c]1cccc(-c2ccccc2)c1, 104.2
O-H: [O]CCc1cccc(-c2ccccc2)c1 + [H], 105.9
C-H: OCCc1cccc(-c2[c]cccc2)c1 + [H], 112.5
C-H: OCCc1[c]c(-c2ccccc2)ccc1 + [H], 112.5
C-H: OCCc1c[c]cc(-c2ccccc2)c1 + [H], 112.5
C-H: OCCc1cccc(-c2c[c]ccc2)c1 + [H], 112.6
C-H: OCCc1cc[c]c(-c2ccccc2)c1 + [H], 112.8
C-H: OCCc1[c]ccc(-c2ccccc2)c1 + [H], 112.9
C-H: OCCc1cccc(-c2cc[c]cc2)c1 + [H], 113.0
C-C: OCCc1c[c]ccc1 + [c]1ccccc1, 118.0

OCc1cccc(Br)c1:

C-O: [OH] + [CH2]c1cccc(Br)c1, 81.3
C-Br: OCc1c[c]ccc1 + [Br], 82.0
C-H: O[CH]c1cccc(Br)c1 + [H], 82.9
C-C: [CH2]O + Brc1c[c]ccc1, 99.1
O-H: [O]Cc1cccc(Br)c1 + [H], 105.3
C-H: OCc1c[c]cc(Br)c1 + [H], 112.7
C-H: OCc1[c]ccc(Br)c1 + [H], 113.3
C-H: OCc1[c]c(Br)ccc1 + [H], 114.0
C-H: OCc1cc[c]c(Br)c1 + [H], 114.3

OCc1cccc(CCc2ccccc2)c1:

C-C: [CH2]c1cccc(CO)c1 + [CH2]c1ccccc1, 67.8
C-O: [OH] + [CH2]c1cccc(CCc2ccccc2)c1, 82.6
C-H: O[CH]c1cccc(CCc2ccccc2)c1 + [H], 85.4
C-H: OCc1cccc([CH]Cc2ccccc2)c1 + [H], 90.5
C-H: OCc1cccc(C[CH]c2ccccc2)c1 + [H], 90.5
C-C: [CH2]O + [c]1cccc(CCc2ccccc2)c1, 100.5
C-C: [CH2]Cc1cccc(CO)c1 + [c]1ccccc1, 105.4
C-C: OCc1c[c]ccc1 + [CH2]Cc1ccccc1, 105.5
O-H: [O]Cc1cccc(CCc2ccccc2)c1 + [H], 106.0
C-H: OCc1c[c]cc(CCc2ccccc2)c1 + [H], 112.4
C-H: OCc1[c]c(CCc2ccccc2)ccc1 + [H], 112.6
C-H: OCc1cc[c]c(CCc2ccccc2)c1 + [H], 112.6
C-H: OCc1cccc(CCc2c[c]ccc2)c1 + [H], 112.7
C-H: OCc1cccc(CCc2cc[c]cc2)c1 + [H], 113.0
C-H: OCc1cccc(CCc2[c]cccc2)c1 + [H], 113.1
C-H: OCc1[c]ccc(CCc2ccccc2)c1 + [H], 113.2

OCc1cccc(F)c1:

C-O: [OH] + [CH2]c1cccc(F)c1, 81.1
C-H: O[CH]c1cccc(F)c1 + [H], 83.0
C-C: [CH2]O + Fc1c[c]ccc1, 99.2
O-H: [O]Cc1cccc(F)c1 + [H], 105.1
C-H: OCc1c[c]cc(F)c1 + [H], 112.8
C-H: OCc1[c]ccc(F)c1 + [H], 114.4
C-H: OCc1[c]c(F)ccc1 + [H], 115.1
C-H: OCc1cc[c]c(F)c1 + [H], 115.4
C-F: OCc1c[c]ccc1 + [F], 126.3

[N-]=[N+]=Nc1cccc(CS)c1:

C-S: [CH2]c1cccc(N=[N+]=[N-])c1 + [SH], 62.3
C-H: [N-]=[N+]=Nc1cccc([CH]S)c1 + [H], 84.5
S-H: [N-]=[N+]=Nc1cccc(C[S])c1 + [H], 87.6
C-N: [N]=[N+]=[N-] + SCc1c[c]ccc1, 88.6
C-C: [N-]=[N+]=Nc1c[c]ccc1 + [CH2]S, 96.5
C-H: [N-]=[N+]=Nc1c[c]cc(CS)c1 + [H], 112.9
C-H: [N-]=[N+]=Nc1cc[c]c(CS)c1 + [H], 113.7
C-H: [N-]=[N+]=Nc1[c]ccc(CS)c1 + [H], 114.1
C-H: [N-]=[N+]=Nc1[c]c(CS)ccc1 + [H], 114.2